## Electron affinities of radicals, calculated (gas phase, 298.15 K, ±2 kJ/mol)

radical: anion; electron affinity (kJ/mol)
CC1CCCCC1C[NH]: CC1CCCCC1C[NH-]; 79
CC1CCCCC1C[O]: CC1CCCCC1C[O-]; 186
CC1CCCCC1[NH]: CC1CCCCC1[NH-]; 84